Computed reaction enthalpies from bond strengths (isolated molecules, 298.15 K, bond dissociation enthalpies in kcal/mol, machine-learned potential, ±0.5 kcal/mol)

CS(=O)PCCC(=O)O + F -> O=C(O)F + CCPS(C)=O; broken C-C in CS(=O)PCCC(=O)O 91.5, F-H in F 136.3; formed C-F in O=C(O)F 121.6, C-H in CCPS(C)=O 99.4; ΔH 227.8 - 221.0 = 6.8 kcal/mol